# Reaction energies (calculated, isolated molecules, 298.15 K, ±3 kJ/mol)

reaction: type | reaction enthalpy (kJ/mol)
- CSCNC(=O)OCCN + water (O) -> CSCN + NCCOC(=O)O: hydrolysis of the C(=O)-N bond | 32.5
- CSCNC(=O)OCN + hydrogen peroxide (OO) -> CS(=O)CNC(=O)OCN + water (O): oxidation of the sulfur atom with hydrogen peroxide | -220.3
- CSCNC(=O)OCN(C)C + water (O) -> CN(C)COC(=O)O + CSCN: hydrolysis of the C(=O)-N bond | 35.9